**Bond dissociation enthalpy by substituent, computed (gas phase, 298.15 K, machine-learned potential, ±0.6 kcal/mol)**

substituent,molecule,product,bond dissociation enthalpy (kcal/mol)
acetamido,CC(=O)NCOc1cccc(S(C)(=O)=O)c1,CC(=O)NCOc1[c]c(S(C)(=O)=O)ccc1 + [H],111.6
amino,CS(=O)(=O)c1cccc(OCN)c1,CS(=O)(=O)c1[c]c(OCN)ccc1 + [H],112.9
cyano,CS(=O)(=O)c1cccc(OCC#N)c1,CS(=O)(=O)c1[c]c(OCC#N)ccc1 + [H],113.8
nitro,CS(=O)(=O)c1cccc(OC[N+](=O)[O-])c1,CS(=O)(=O)c1[c]c(OC[N+](=O)[O-])ccc1 + [H],114.2
chloro,CS(=O)(=O)c1cccc(OCCl)c1,CS(=O)(=O)c1[c]c(OCCl)ccc1 + [H],114.3
cyclopropyl,CS(=O)(=O)c1cccc(OCC2CC2)c1,CS(=O)(=O)c1[c]c(OCC2CC2)ccc1 + [H],114.3
isopropyl,CC(C)COc1cccc(S(C)(=O)=O)c1,CC(C)COc1[c]c(S(C)(=O)=O)ccc1 + [H],114.5
trifluoromethyl,CS(=O)(=O)c1cccc(OCC(F)(F)F)c1,CS(=O)(=O)c1[c]c(OCC(F)(F)F)ccc1 + [H],114.5
methoxy,COCOc1cccc(S(C)(=O)=O)c1,COCOc1[c]c(S(C)(=O)=O)ccc1 + [H],114.5
hydroxy,CS(=O)(=O)c1cccc(OCO)c1,CS(=O)(=O)c1[c]c(OCO)ccc1 + [H],114.6
hydroxymethyl,CS(=O)(=O)c1cccc(OCCO)c1,CS(=O)(=O)c1[c]c(OCCO)ccc1 + [H],114.6
acetoxy,CC(=O)OCOc1cccc(S(C)(=O)=O)c1,CC(=O)OCOc1[c]c(S(C)(=O)=O)ccc1 + [H],114.6

substituent,molecule,product,bond dissociation enthalpy (kcal/mol)
bromo,BrCCc1cccc(Cc2ccccc2)c1,[CH2]CBr + [c]1cccc(Cc2ccccc2)c1,101.1
H,CCc1cccc(Cc2ccccc2)c1,[CH2]C + [c]1cccc(Cc2ccccc2)c1,102.1
mercapto,SCCc1cccc(Cc2ccccc2)c1,[CH2]CS + [c]1cccc(Cc2ccccc2)c1,102.8
dimethylamino,CN(C)CCc1cccc(Cc2ccccc2)c1,[CH2]CN(C)C + [c]1cccc(Cc2ccccc2)c1,103.0
methyl,CCCc1cccc(Cc2ccccc2)c1,[CH2]CC + [c]1cccc(Cc2ccccc2)c1,103.0
ethyl,CCCCc1cccc(Cc2ccccc2)c1,[CH2]CCC + [c]1cccc(Cc2ccccc2)c1,103.2
vinyl,C=CCCc1cccc(Cc2ccccc2)c1,[CH2]CC=C + [c]1cccc(Cc2ccccc2)c1,103.5
methylthio,CSCCc1cccc(Cc2ccccc2)c1,[CH2]CSC + [c]1cccc(Cc2ccccc2)c1,103.5
fluoro,FCCc1cccc(Cc2ccccc2)c1,[CH2]CF + [c]1cccc(Cc2ccccc2)c1,103.7
ethynyl,C#CCCc1cccc(Cc2ccccc2)c1,C#CC[CH2] + [c]1cccc(Cc2ccccc2)c1,104.1
acetyl,CC(=O)CCc1cccc(Cc2ccccc2)c1,[CH2]CC(C)=O + [c]1cccc(Cc2ccccc2)c1,104.3
carboxy,O=C(O)CCc1cccc(Cc2ccccc2)c1,[CH2]CC(=O)O + [c]1cccc(Cc2ccccc2)c1,104.9

substituent,molecule,product,bond dissociation enthalpy (kcal/mol)
methylthio,CSC(NC(=O)c1ccccc1)c1ccccc1,CSC([N]C(=O)c1ccccc1)c1ccccc1 + [H],103.5
mercapto,O=C(NC(S)c1ccccc1)c1ccccc1,O=C([N]C(S)c1ccccc1)c1ccccc1 + [H],104.7
bromo,O=C(NC(Br)c1ccccc1)c1ccccc1,O=C([N]C(Br)c1ccccc1)c1ccccc1 + [H],105.2
hydroxymethyl,O=C(NC(CO)c1ccccc1)c1ccccc1,O=C([N]C(CO)c1ccccc1)c1ccccc1 + [H],105.4
methyl,CC(NC(=O)c1ccccc1)c1ccccc1,CC([N]C(=O)c1ccccc1)c1ccccc1 + [H],105.5
ethyl,CCC(NC(=O)c1ccccc1)c1ccccc1,CCC([N]C(=O)c1ccccc1)c1ccccc1 + [H],105.6
H,O=C(NCc1ccccc1)c1ccccc1,O=C([N]Cc1ccccc1)c1ccccc1 + [H],106.2
cyano,N#CC(NC(=O)c1ccccc1)c1ccccc1,N#CC([N]C(=O)c1ccccc1)c1ccccc1 + [H],106.8
fluoro,O=C(NC(F)c1ccccc1)c1ccccc1,O=C([N]C(F)c1ccccc1)c1ccccc1 + [H],107.2
chloro,O=C(NC(Cl)c1ccccc1)c1ccccc1,O=C([N]C(Cl)c1ccccc1)c1ccccc1 + [H],107.9
hydroxy,O=C(NC(O)c1ccccc1)c1ccccc1,O=C([N]C(O)c1ccccc1)c1ccccc1 + [H],108.7
formyl,O=CC(NC(=O)c1ccccc1)c1ccccc1,O=CC([N]C(=O)c1ccccc1)c1ccccc1 + [H],109.9